**Enthalpies of isomers (computed, isolated molecules, 298.15 K)**

C4H8FNO3S (±0.5 kcal/mol):

isomer	relative enthalpy (kcal/mol)
CC(=O)CS(=O)(=O)NCF	0.0
NS(=O)(=O)[C@H]1OCC[C@@H]1F	5.2

C5H10OS (±0.17 kcal/mol):

isomer	relative enthalpy (kcal/mol)
CO/C=C/CSC	0.0
CO/C=C\CSC	1.2

C17H28F3NO2 (±0.3 kcal/mol):

isomer	relative enthalpy (kcal/mol)
CC(=O)[C@H]1[C@H](OC(F)(F)F)CCC[C@@]2(C(C)C)CCCCN[C@@H]12	0.0
CC(=O)[C@H]1[C@H](OC(F)(F)F)CCC[C@@]2(C(C)C)CCCCN[C@H]12	2.0
CC(=O)[C@H]1[C@H](OC(F)(F)F)CCC[C@]2(C(C)C)CCCCN[C@H]12	3.0
CC(=O)[C@H]1[C@H](OC(F)(F)F)CCC[C@]2(C(C)C)CCCCN[C@@H]12	7.9

C13H11NO (±0.2 kcal/mol):

isomer	relative enthalpy (kcal/mol)
c1ccc([C@H]2O[C@@H]2c2ccncc2)cc1	0.0
c1ccc([C@H]2O[C@H]2c2ccncc2)cc1	1.6

C10H6ClFS (±0.6 kcal/mol):

isomer	relative enthalpy (kcal/mol)
Fc1ccc(-c2ccc(Cl)s2)cc1	0.0
Fc1ccc(-c2ccc(Cl)cc2)s1	3.7

C7H12O (±0.18 kcal/mol):

isomer	relative enthalpy (kcal/mol)
CC/C=C/C=C/OC	0.0
CC/C=C\C=C\OC	0.9
CC/C=C/C=C\OC	1.4
CC/C=C\C=C/OC	2.4

C7H12BrN3O4 (±0.2 kcal/mol):

isomer	relative enthalpy (kcal/mol)
CN(CC(N)=O)[C@]1(Br)N[C@H](C(=O)O)CO1	0.0
CN(CC(N)=O)[C@]1(Br)N[C@@H](C(=O)O)CO1	2.5

C5H7F3O4 (±0.5 kcal/mol):

isomer	relative enthalpy (kcal/mol)
O=C(O)C[C@H](O)[C@@H](O)C(F)(F)F	0.0
O=C(O)CCOCOC(F)(F)F	8.9
CO[C@H](O)C(=O)OCC(F)(F)F	22.2
COC(=O)COCOC(F)(F)F	22.5
COCOC(=O)[C@H](O)C(F)(F)F	23.7
O=CCOCOCOC(F)(F)F	41.7